Computed reaction thermochemistry (gas phase, 298.15 K, machine-learned potential, ±0.8 kcal/mol)

{"reaction": "Nc1nc(=O)[nH]cc1CC(=O)O + ClCl (chlorine) = Nc1nc(=O)[nH]c(Cl)c1CC(=O)O + Cl (hydrogen chloride)", "type": "chlorination of the aromatic ring", "delta_h_kcal_per_mol": -28.0, "delta_g_kcal_per_mol": -27.4}
{"reaction": "Nc1nc(=O)[nH]cc1CC(=O)O + C (methane) = CCc1c[nH]c(=O)nc1N + O=CO (formic acid)", "type": "exchange of groups with methane", "delta_h_kcal_per_mol": 10.3, "delta_g_kcal_per_mol": 7.9}
{"reaction": "Nc1nc(=O)[nH]cc1CC(=O)O + CO (methanol) = COC(=O)Cc1c[nH]c(=O)nc1N + O (water)", "type": "esterification with methanol", "delta_h_kcal_per_mol": -5.6, "delta_g_kcal_per_mol": -4.3}
{"reaction": "Nc1nc(=O)[nH]cc1CC(=O)O + ClCl (chlorine) = Nc1nc(=O)[nH]cc1C(Cl)C(=O)O + Cl (hydrogen chloride)", "type": "chlorination of a saturated carbon", "delta_h_kcal_per_mol": -24.1, "delta_g_kcal_per_mol": -23.5}
{"reaction": "Nc1nc(=O)[nH]cc1CC(=O)O + O[N+](=O)[O-] (nitric acid) = Nc1nc(=O)[nH]c([N+](=O)[O-])c1CC(=O)O + O (water)", "type": "nitration of the aromatic ring with nitric acid", "delta_h_kcal_per_mol": -22.3, "delta_g_kcal_per_mol": -20.7}
{"reaction": "Nc1nc(=O)[nH]cc1CC(=O)O + C (methane) = CC(=O)O (acetic acid) + Cc1c[nH]c(=O)nc1N", "type": "exchange of groups with methane", "delta_h_kcal_per_mol": 2.4, "delta_g_kcal_per_mol": -0.9}
{"reaction": "Nc1nc(=O)[nH]cc1CC(=O)O = Cc1c[nH]c(=O)nc1N + O=C=O (carbon dioxide)", "type": "loss of carbon dioxide", "delta_h_kcal_per_mol": -6.7, "delta_g_kcal_per_mol": -18.0}
{"reaction": "Nc1nc(=O)[nH]cc1CC(=O)O + CN (methylamine) = CNC(=O)Cc1c[nH]c(=O)nc1N + O (water)", "type": "condensation of the acid with methylamine", "delta_h_kcal_per_mol": -8.4, "delta_g_kcal_per_mol": -7.8}